Electron affinities of radicals (computed, gas phase, 298.15 K, ±2 kJ/mol)

| radical | anion | electron affinity (kJ/mol) |
| --- | --- | --- |
| N#C[C]1CCC(Br)C1 | N#C[C-]1CCC(Br)C1 | 149.7 |
| N#C[C]1CCC(F)C1 | N#C[C-]1CCC(F)C1 | 130.3 |
| N#C[CH]C1CCC(S)C1 | N#C[CH-]C1CCC(S)C1 | 158.5 |
| N#CCC1CCC([S])C1 | N#CCC1CCC([S-])C1 | 243.6 |